Arch cut from silver, Ag28, computed

Root-mean-square spreads of the atoms along three axes (Å): as cut 6.4 × 2.5 × 1.0, relaxed 2.9 × 1.9 × 1.6

Energy released: 13.3 eV, error not measured

---

Elephant cut from copper chloride, Cu28Cl28, heated, 1.5 ps at each temperature

| temperature (K) | bonds left from before heating | pieces | outcome |
| --- | --- | --- | --- |
| 300 | 98% | 1 | bends but holds |
| 700 | 90% | 1 | bends but holds |
| 1100 | 74% | 1 | rearranges |
| 1600 | 63% | 1 | loses its order |
| 2200 | 43% | 1 | loses its order |

---

Mushroom cut from different solids and heated, 1.5 ps at each temperature

{"cut from": "silicon", "atoms": "H22Si17", "300 K": "holds its shape", "700 K": "holds its shape", "1100 K": "holds its shape", "1600 K": "holds its shape", "2200 K": "holds its shape"}
{"cut from": "silicon carbide", "atoms": "C14H40Si16", "300 K": "holds its shape", "700 K": "holds its shape", "1100 K": "holds its shape", "1600 K": "holds its shape", "2200 K": "holds its shape"}
{"cut from": "silicon", "atoms": "H20Si16", "300 K": "holds its shape", "700 K": "holds its shape", "1100 K": "holds its shape", "1600 K": "bends but holds", "2200 K": "holds its shape"}
{"cut from": "germanium", "atoms": "Ge38H36", "300 K": "holds its shape", "700 K": "holds its shape", "1100 K": "holds its shape", "1600 K": "holds its shape", "2200 K": "bends but holds"}
{"cut from": "table salt", "atoms": "Na20Cl20", "300 K": "bends but holds", "700 K": "bends but holds", "1100 K": "rearranges", "1600 K": "loses its order", "2200 K": "loses its order"}
{"cut from": "germanium", "atoms": "Ge30H32", "300 K": "holds its shape", "700 K": "holds its shape", "1100 K": "holds its shape", "1600 K": "holds its shape", "2200 K": "holds its shape"}
{"cut from": "silicon", "atoms": "H46Si43", "300 K": "holds its shape", "700 K": "holds its shape", "1100 K": "holds its shape", "1600 K": "holds its shape", "2200 K": "holds its shape"}
{"cut from": "silicon", "atoms": "H30Si28", "300 K": "holds its shape", "700 K": "holds its shape", "1100 K": "holds its shape", "1600 K": "holds its shape", "2200 K": "holds its shape"}
{"cut from": "silicon carbide", "atoms": "C17H40Si17", "300 K": "holds its shape", "700 K": "holds its shape", "1100 K": "holds its shape", "1600 K": "holds its shape", "2200 K": "holds its shape"}
{"cut from": "silver", "atoms": "Ag24", "300 K": "holds its shape", "700 K": "bends but holds", "1100 K": "rearranges", "1600 K": "loses its order", "2200 K": "loses its order"}
{"cut from": "potassium bromide", "atoms": "K13Br13", "300 K": "bends but holds", "700 K": "bends but holds", "1100 K": "rearranges", "1600 K": "loses its order", "2200 K": "loses its order"}
{"cut from": "germanium", "atoms": "Ge36H40", "300 K": "holds its shape", "700 K": "holds its shape", "1100 K": "bends but holds", "1600 K": "holds its shape", "2200 K": "bends but holds"}
{"cut from": "germanium", "atoms": "Ge35H34", "300 K": "holds its shape", "700 K": "holds its shape", "1100 K": "holds its shape", "1600 K": "holds its shape", "2200 K": "loses a piece"}
{"cut from": "germanium", "atoms": "Ge16H22", "300 K": "holds its shape", "700 K": "holds its shape", "1100 K": "holds its shape", "1600 K": "holds its shape", "2200 K": "holds its shape"}
{"cut from": "potassium bromide", "atoms": "K12Br12", "300 K": "holds its shape", "700 K": "holds its shape", "1100 K": "bends but holds", "1600 K": "rearranges", "2200 K": "loses its order"}
{"cut from": "calcium oxide", "atoms": "Ca19O19", "300 K": "bends but holds", "700 K": "bends but holds", "1100 K": "bends but holds", "1600 K": "bends but holds", "2200 K": "rearranges"}
{"cut from": "germanium", "atoms": "Ge25H28", "300 K": "holds its shape", "700 K": "holds its shape", "1100 K": "holds its shape", "1600 K": "holds its shape", "2200 K": "bends but holds"}
{"cut from": "diamond", "atoms": "C30H40", "300 K": "holds its shape", "700 K": "holds its shape", "1100 K": "holds its shape", "1600 K": "holds its shape", "2200 K": "bends but holds"}
{"cut from": "diamond", "atoms": "C27H30", "300 K": "holds its shape", "700 K": "holds its shape", "1100 K": "holds its shape", "1600 K": "holds its shape", "2200 K": "holds its shape"}
{"cut from": "silicon carbide", "atoms": "C11H30Si11", "300 K": "holds its shape", "700 K": "holds its shape", "1100 K": "holds its shape", "1600 K": "holds its shape", "2200 K": "bends but holds"}
{"cut from": "germanium", "atoms": "Ge36H44", "300 K": "holds its shape", "700 K": "holds its shape", "1100 K": "holds its shape", "1600 K": "holds its shape", "2200 K": "loses a piece"}
{"cut from": "lithium fluoride", "atoms": "Li23F23", "300 K": "holds its shape", "700 K": "rearranges", "1100 K": "loses its order", "1600 K": "loses its order", "2200 K": "loses its order"}
{"cut from": "zinc oxide", "atoms": "Zn12O12", "300 K": "bends but holds", "700 K": "bends but holds", "1100 K": "bends but holds", "1600 K": "rearranges", "2200 K": "rearranges"}
{"cut from": "zinc sulfide", "atoms": "Zn14S14", "300 K": "bends but holds", "700 K": "bends but holds", "1100 K": "loses a piece", "1600 K": "rearranges", "2200 K": "loses a piece"}
{"cut from": "gold", "atoms": "Au40", "300 K": "loses its shape without heat", "700 K": "loses its shape without heat", "1100 K": "loses its shape without heat", "1600 K": "loses its shape without heat", "2200 K": "loses its shape without heat"}
{"cut from": "silver", "atoms": "Ag40", "300 K": "bends but holds", "700 K": "bends but holds", "1100 K": "rearranges", "1600 K": "loses its order", "2200 K": "loses its order"}
{"cut from": "germanium", "atoms": "Ge30H40", "300 K": "holds its shape", "700 K": "holds its shape", "1100 K": "holds its shape", "1600 K": "holds its shape", "2200 K": "holds its shape"}
{"cut from": "silicon", "atoms": "H36Si32", "300 K": "holds its shape", "700 K": "holds its shape", "1100 K": "holds its shape", "1600 K": "holds its shape", "2200 K": "holds its shape"}
{"cut from": "diamond", "atoms": "C40H40", "300 K": "holds its shape", "700 K": "holds its shape", "1100 K": "holds its shape", "1600 K": "holds its shape", "2200 K": "holds its shape"}
{"cut from": "silver", "atoms": "Ag34", "300 K": "loses its shape without heat", "700 K": "loses its shape without heat", "1100 K": "loses its shape without heat", "1600 K": "loses its shape without heat", "2200 K": "loses its shape without heat"}
{"cut from": "germanium", "atoms": "Ge25H28", "300 K": "holds its shape", "700 K": "holds its shape", "1100 K": "holds its shape", "1600 K": "holds its shape", "2200 K": "loses a piece"}

---

Skateboard cut from germanium, Ge40H52, heated, 1.5 ps at each temperature

| temperature (K) | bonds left from before heating | pieces | outcome |
| --- | --- | --- | --- |
| 300 | 100% | 1 | holds its shape |
| 700 | 100% | 1 | holds its shape |
| 1100 | 100% | 1 | holds its shape |
| 1600 | 100% | 1 | holds its shape |
| 2200 | 92% | 1 | bends but holds |